Reaction enthalpies from bond strengths, computed (isolated molecules, 298.15 K, bond dissociation enthalpies in kJ/mol, from a machine-learned potential, ±2 kJ/mol)

O=[N+]([O-])c1cnc(C(F)(F)F)nc1 + [H][H] (hydrogen) -> F (hydrogen fluoride) + O=[N+]([O-])c1cnc(C(F)F)nc1: ΔH -40.3 kJ/mol
  broken: F-C in O=[N+]([O-])c1cnc(C(F)(F)F)nc1 480.3, H-H in [H][H] (hydrogen) 435.4
  formed: F-H in F (hydrogen fluoride) 570.3, C-H in O=[N+]([O-])c1cnc(C(F)F)nc1 385.7

COCC(O)CF + CCl (chloromethane) -> COCC(C)O + FCCl: ΔH -2.3 kJ/mol
  broken: C-C in COCC(O)CF 369.4, C-Cl in CCl (chloromethane) 349.7
  formed: C-C in COCC(C)O 366.3, C-Cl in FCCl 355.1

NC(=O)N1CCC(C(F)(F)F)C1 + Cl (hydrogen chloride) -> NCl + O=CN1CCC(C(F)(F)F)C1: ΔH 186.8 kJ/mol
  broken: N-C in NC(=O)N1CCC(C(F)(F)F)C1 405.8, Cl-H in Cl (hydrogen chloride) 431.1
  formed: N-Cl in NCl 256.4, C-H in O=CN1CCC(C(F)(F)F)C1 393.7